## Computed isomers (isolated molecules, 298.15 K)

### C9H9FO4S (±0.7 kcal/mol)

isomer: ΔH relative to the lowest isomer listed (kcal/mol)
CS(=O)(=O)c1cccc(C(=O)OCF)c1: 0.0
CC(=O)Oc1cc(F)cc(S(C)(=O)=O)c1: 2.6
CS(=O)(=O)COC(=O)c1cccc(F)c1: 3.8

### C14H24N2O3S2 (±0.9 kcal/mol)

O=S(=O)(N[C@@H]1CCCO1)[C@@H]1CC[C@@]23SCC[C@@H]2CC[C@H]3N1: 13.8
CC(=O)N[C@@H]1CCN[C@@H]2C[C@@H]3CCS[C@@H](S(C)(=O)=O)[C@H]3[C@@H]21: 0.0
C=C[C@@H]1C[C@H](S(=O)(=O)N[C@@H]2CCCCS2)CC[C@H]1/C=N\O: 57.2

### C6H10O4 (±0.2 kcal/mol)

CC(=O)[C@@H](O)[C@H](O)CC=O: 0.0
CC(=O)[C@@H](O)[C@@H](O)CC=O: 0.4